Bond lengths and angles of CO[C@](O)(CCC(=O)O)SC, computed (gas phase, atoms numbered as in the SMILES, hydrogens last)

bond: length (Å)
C1-O2: 1.422
O2-C3: 1.401
C3-O4: 1.389
C3-C5: 1.531
C5-C6: 1.525
C6-C7: 1.498
C7=O8: 1.210
C7-O9: 1.340
C3-S10: 1.837
S10-C11: 1.800
C1-H12: 1.090
C1-H13: 1.088
C1-H14: 1.086
O4-H15: 0.971
C5-H16: 1.089
C5-H17: 1.089
C6-H18: 1.090
C6-H19: 1.090
O9-H20: 0.966
C11-H21: 1.087
C11-H22: 1.088
C11-H23: 1.088

angle: value (degrees)
C1-O2-C3: 115.1
O2-C3-O4: 112.6
O2-C3-C5: 105.9
O2-C3-S10: 112.4
O4-C3-C5: 113.6
O4-C3-S10: 102.0
C5-C3-S10: 110.4
C3-C5-C6: 115.9
C5-C6-C7: 115.5
C6-C7-O8: 126.5
C6-C7-O9: 111.9
O8-C7-O9: 121.5
C3-S10-C11: 100.2